Bond dissociation enthalpy by substituent (calculated, isolated molecules, 298.15 K, ±0.02 eV):

substituent,molecule,product,bond dissociation enthalpy (eV)
ethyl,CCC1CCC=C1CC(=O)O,CCC1CC[C]=C1CC(=O)O + [H],4.931
2-thienyl,O=C(O)CC1=CCCC1c1cccs1,O=C(O)CC1=[C]CCC1c1cccs1 + [H],4.931
2-furyl,O=C(O)CC1=CCCC1c1ccco1,O=C(O)CC1=[C]CCC1c1ccco1 + [H],4.933
carbamoyl,NC(=O)C1CCC=C1CC(=O)O,NC(=O)C1CC[C]=C1CC(=O)O + [H],4.938
H,O=C(O)CC1=CCCC1,O=C(O)CC1=[C]CCC1 + [H],4.944
aminomethyl,NCC1CCC=C1CC(=O)O,NCC1CC[C]=C1CC(=O)O + [H],4.962